Calculated vibrations (gas phase, harmonic)

**Cc1ccc(C[C@](O)(C#N)[Si](C)(C)C)cc1, C13H19NOSi**

Harmonic vibrations (cm^-1): 26, 32, 38, 51, 68, 103, 116, 138, 148, 156, 166, 169, 178, 195, 203, 228, 267, 283, 317, 342, 362, 387, 414, 424, 472, 481, 528, 592, 636, 650, 688, 692, 707, 710, 729, 759, 770, 777, 833, 839, 858, 867, 873, 874, 902, 955, 969, 988, 1007, 1041, 1057, 1066, 1092, 1134, 1206, 1227, 1245, 1247, 1289, 1292, 1298, 1314, 1333, 1354, 1369, 1419, 1445, 1456, 1462, 1462, 1468, 1469, 1478, 1482, 1496, 1503, 1555, 1621, 1665, 2260, 3028, 3032, 3033, 3040, 3049, 3102, 3107, 3111, 3112, 3116, 3117, 3124, 3125, 3129, 3165, 3172, 3183, 3190, 3743
Zero-point energy: 7.839 eV
Entropy at 298.15 K (vibrations below 60 cm^-1 counted as 60): 597.7 J/(mol K)
Rotational constants (GHz): 1.078, 0.244, 0.228

**N#C[C@](N)(O)CC(F)F, C4H6F2N2O**

Harmonic vibrations (cm^-1): 53, 104, 156, 192, 221, 265, 314, 340, 391, 428, 493, 512, 567, 588, 652, 753, 865, 902, 982, 1048, 1087, 1129, 1153, 1205, 1258, 1310, 1365, 1392, 1408, 1452, 1474, 1664, 2284, 3077, 3114, 3144, 3522, 3617, 3800
Zero-point energy: 2.993 eV
Entropy at 298.15 K (vibrations below 60 cm^-1 counted as 60): 394.2 J/(mol K)
Rotational constants (GHz): 2.347, 1.107, 1.021

**N#C[C@](O)(Br)CO, C3H4BrNO2**

Harmonic vibrations (cm^-1): 129, 134, 154, 246, 310, 332, 410, 421, 507, 537, 596, 625, 880, 1015, 1043, 1113, 1206, 1244, 1372, 1412, 1434, 1500, 2298, 3071, 3133, 3723, 3795
Zero-point energy: 2.023 eV
Entropy at 298.15 K (vibrations below 60 cm^-1 counted as 60): 365.6 J/(mol K)
Rotational constants (GHz): 1.929, 1.682, 1.117